Computed enthalpies of homolysis of NCc1ccnc(CCl)n1 (isolated molecules, 298.15 K, ±2 kJ/mol)

bond: radicals formed | enthalpy of homolysis (kJ/mol)
C-N: amino radical, [NH2] + [CH2]c1ccnc(CCl)n1 | 318
C-C: [CH2]N + ClCc1n[c]ccn1 | 389
C-C: NCc1ccn[c]n1 + [CH2]Cl | 411
C-Cl: [CH2]c1nccc(CN)n1 + chlorine atom, [Cl] | 305
N-H: [NH]Cc1ccnc(CCl)n1 + hydrogen atom, [H] | 417
C-H: N[CH]c1ccnc(CCl)n1 + hydrogen atom, [H] | 314
C-H: NCc1[c]cnc(CCl)n1 + hydrogen atom, [H] | 480
C-H: NCc1c[c]nc(CCl)n1 + hydrogen atom, [H] | 448
C-H: NCc1ccnc([CH]Cl)n1 + hydrogen atom, [H] | 370